Calculated proton affinities (isolated molecules, 298.15 K, ±2 kJ/mol)

O=CCCCCCC(=O)O

ion formed: atom | proton affinity (kJ/mol)
- O=CCCCCCC(O)=[OH+]: O | 884.5
- O=C(O)CCCCCC=[OH+]: O | 866.9

O=C(O)CCC=S

- OC(=[OH+])CCC=S: O | 844.5

CC(C)c1c[nH]c(C=O)n1

- CC(C)c1c[nH]c(C=O)[nH+]1: N | 923.6
- CC(C)c1c[nH]c(C=[OH+])n1: O | 856.5

Cc1ccc(CC(=O)OC(C)CN(C)C)cc1

- Cc1ccc(CC(=O)OC(C)C[NH+](C)C)cc1: N | 1003.0

O=Cc1n[nH]c(O)n1

- O=Cc1n[nH]c(O)[nH+]1: N | 863.6
- O=Cc1nc(O)[nH][nH+]1: N | 843.3
- Oc1nc(C=[OH+])n[nH]1: O | 827.1
- O=Cc1n[nH]c([OH2+])n1: O | 617.6

O=C(CF)Nc1cccc(S)c1

- [OH+]=C(CF)Nc1cccc(S)c1: O | 849.6
- O=C(CF)Nc1cccc([SH2+])c1: S | 800.2

COc1ccc2ccncc2c1C

- COc1ccc2cc[nH+]cc2c1C: N | 977.9
- C[OH+]c1ccc2ccncc2c1C: O | 784.7

COC(=O)c1cc2cccc(SC)c2[nH]1

- COC(=[OH+])c1cc2cccc(SC)c2[nH]1: O | 864.0
- COC(=O)c1cc2cccc([SH+]C)c2[nH]1: S | 839.2
- C[OH+]C(=O)c1cc2cccc(SC)c2[nH]1: O | 768.9

Cc1ccc(CC(N)(C#N)C(C)(C)C)cc1

- Cc1ccc(CC([NH3+])(C#N)C(C)(C)C)cc1: N | 907.4
- Cc1ccc(CC(N)(C#[NH+])C(C)(C)C)cc1: N | 835.4

O=C(O)c1ccccc1-c1ccccc1

- OC(=[OH+])c1ccccc1-c1ccccc1: O | 876.7

C1CSCCC2CCNCCC2C1

- C1CSCCC2CC[NH2+]CCC2C1: N | 971.4
- C1C[SH+]CCC2CCNCCC2C1: S | 883.9